A relaxed molecule: calculated positions (Å); atoms in no particular order

{"atoms": ["H", "C", "S", "H", "C", "H", "N", "C", "C", "O", "H", "H", "H", "C", "H", "S"],
 "positions": [[0.84, -1.246, 2.267], [-1.241, -0.309, -1.936], [-0.755, -1.829, 0.653], [1.587, -1.292, 0.657], [-2.6, -0.086, -1.467], [-0.255, 0.977, 1.65], [-3.674, 0.093, -1.075], [0.726, -0.942, 1.224], [1.775, 1.391, 0.929], [0.857, 1.13, -0.14], [1.774, 2.41, 1.292], [2.745, 0.924, 0.812], [-0.594, 0.508, -1.625], [0.601, 0.546, 1.142], [-1.234, -0.378, -3.024], [-0.552, -1.896, -1.36]]}

Bonds of each atom but hydrogen, with their lengths:
C2: C5 1.455, H13 1.088, H15 1.090, S16 1.823
S3: C8 1.818, S16 2.024
C5: C2 1.455, N7 1.157
N7: C5 1.157
C8: H1 1.092, S3 1.818, H4 1.089, C14 1.495
C9: O10 1.433, H11 1.082, H12 1.083, C14 1.462
O10: C9 1.433, C14 1.432
C14: H6 1.085, C8 1.495, C9 1.462, O10 1.432
S16: C2 1.823, S3 2.024

Triple bond: C5#N7

SMILES: N#CCSSC[C@H]1CO1

Atoms in the order of the SMILES: N7, C5, C2, S16, S3, C8, C14, C9, O10